Conformers (calculated, gas phase, atoms numbered as in the SMILES, hydrogens last, ±0.4 kJ/mol)

ON[C@H]1CCCC[C@@H]2CCSCCC[C@@H]2C1:

conformer,shape,ΔE (kJ/mol)
1,H17-O1-N2-C3 126°; O1-N2-C3-C4 161°,0.00
2,H17-O1-N2-C3 123°; O1-N2-C3-C4 164°,1.99
3,H17-O1-N2-C3 125°; O1-N2-C3-C4 54°,7.49
4,H17-O1-N2-C3 126°; O1-N2-C3-C4 53°,8.22
5,H17-O1-N2-C3 124°; O1-N2-C3-C4 -70°,8.38

CC(=O)O[C@](N)(O)CCC(=O)O:

conformer,shape,ΔE (kJ/mol)
1,C1-C2-O4-C5 177°; C2-O4-C5-N6 -57°; O4-C5-N6-H16 53°; O4-C5-O7-H18 -76°; O4-C5-C8-C9 32°; hydrogen bond N6-H···O3 2.22 Å; hydrogen bond O7-H···O11 1.81 Å,0.00
2,C1-C2-O4-C5 -179°; C2-O4-C5-N6 67°; O4-C5-N6-H16 -65°; O4-C5-O7-H18 63°; O4-C5-C8-C9 174°; hydrogen bond O7-H···O3 2.00 Å,0.54
3,C1-C2-O4-C5 178°; C2-O4-C5-N6 166°; O4-C5-N6-H16 -68°; O4-C5-O7-H18 -56°; O4-C5-C8-C9 178°; hydrogen bond O7-H···O3 1.90 Å,0.77
4,C1-C2-O4-C5 180°; C2-O4-C5-N6 67°; O4-C5-N6-H16 -60°; O4-C5-O7-H18 66°; O4-C5-C8-C9 62°; hydrogen bond O7-H···O3 2.03 Å,1.36
5,C1-C2-O4-C5 178°; C2-O4-C5-N6 69°; O4-C5-N6-H16 -178°; O4-C5-O7-H18 68°; O4-C5-C8-C9 -167°; hydrogen bond N6-H···O3 2.27 Å; hydrogen bond O7-H···O3 2.09 Å,9.85